Conformers of C#CCCC(=O)O/N=C\N, calculated (isolated molecules, atoms numbered as in the SMILES, hydrogens last, machine-learned potential, ±0.4 kJ/mol):

| conformer | shape | ΔE (kJ/mol) |
| --- | --- | --- |
| 1 | C2-C3-C4-C5 180°; C3-C4-C5-O6 0°; C4-C5-O7-N8 -1°; C5-O7-N8-C9 180°; N8-C9-N10-H17 12° | 0.0 |
| 2 | C2-C3-C4-C5 -73°; C3-C4-C5-O6 -8°; C4-C5-O7-N8 1°; C5-O7-N8-C9 -179°; N8-C9-N10-H17 12° | 4.1 |
| 3 | C2-C3-C4-C5 178°; C3-C4-C5-O6 -100°; C4-C5-O7-N8 3°; C5-O7-N8-C9 177°; N8-C9-N10-H17 -166° | 5.4 |
| 4 | C2-C3-C4-C5 -180°; C3-C4-C5-O6 1°; C4-C5-O7-N8 179°; C5-O7-N8-C9 178°; N8-C9-N10-H17 -163° | 5.6 |